## Computed reaction thermochemistry (gas phase, 298.15 K, ±0.6 to 1.1 kcal/mol)

{"reaction": "OC(O)c1cnc(F)nc1 → O=Cc1cnc(F)nc1 + O", "delta_h_kcal_per_mol": 5.4}
{"reaction": "OCc1cnc(F)nc1 → O=Cc1cnc(F)nc1 + [H][H]", "delta_h_kcal_per_mol": 15.8}
{"reaction": "C#C + Cc1c(CN)c(N=CC2SC2S)cc(C(=O)O)c1NO → C#Cc1c(CN)c(N=CC2SC2S)cc(C(=O)O)c1NO + C", "delta_h_kcal_per_mol": -10.4}
{"reaction": "C#Cc1c(CN)c(N=CC2SC2S)cc(C(=O)OC)c1NO + O → C#Cc1c(CN)c(N=CC2SC2S)cc(C(=O)O)c1NO + CO", "delta_h_kcal_per_mol": 3.5}
{"reaction": "COc1cc(C(=O)CCl)ccc1[N+](=O)[O-] + O → COc1cccc(C(=O)CCl)c1 + O[N+](=O)[O-]", "delta_h_kcal_per_mol": 23.5}
{"reaction": "COc1cccc(C(=O)CO)c1 + Cl → COc1cccc(C(=O)CCl)c1 + O", "delta_h_kcal_per_mol": -0.6}
{"reaction": "CCCC + O=COCF → CCCC(=O)OCF + C", "delta_h_kcal_per_mol": -10.8}
{"reaction": "CCCC(=O)O + OCF → CCCC(=O)OCF + O", "delta_h_kcal_per_mol": 0.1}